Enthalpies of isomers of C10H10N2O4 (calculated, gas phase, 298.15 K, ±1.1 kJ/mol)

isomer,ΔH relative to the lowest isomer listed (kJ/mol)
CO[C@@H]1C(=O)N[C@H]1c1ccc([N+](=O)[O-])cc1,0.0
CO[C@@H]1C(=O)N[C@@H]1c1ccc([N+](=O)[O-])cc1,2.9